Geometry and vibrations (calculated, gas phase, Å, at the energy minimum)

O=C(F)CO, C2H3FO2:

8
O=C(F)CO C2H3FO2
O -1.547 0.815 -0.237
C -0.918 -0.153 0.025
F -1.508 -1.318 0.317
C 0.575 -0.261 0.077
O 1.184 0.961 -0.222
H 0.851 -0.603 1.076
H 0.878 -1.036 -0.632
H 0.484 1.596 -0.404

Frequencies (harmonic, cm-1): 98, 254, 267, 472, 538, 655, 890, 1043, 1126, 1192, 1268, 1314, 1469, 1499, 1893, 3041, 3077, 3792
Zero-point energy: 142.9 kJ/mol
Entropy at 298.15 K (vibrations below 60 cm^-1 counted as 60): 306.4 J/(mol K)
Rotational constants (GHz): 10.648, 4.017, 2.970

O=C(CCF)/N=C\CCO, C6H10FNO2:

20
O=C(CCF)/N=C\CCO C6H10FNO2
O 1.446 -0.334 1.917
C 1.429 -0.041 0.744
C 1.614 -1.067 -0.357
C 0.946 -2.368 0.000
F -0.446 -2.185 -0.009
N 1.359 1.275 0.284
C 0.266 1.920 0.269
C -1.086 1.406 0.658
C -1.938 1.143 -0.582
O -1.352 0.183 -1.438
H 1.240 -0.681 -1.304
H 2.687 -1.240 -0.466
H 1.215 -2.689 1.002
H 1.166 -3.145 -0.726
H 0.311 2.943 -0.102
H -1.587 2.154 1.276
H -0.992 0.493 1.246
H -2.940 0.838 -0.271
H -2.037 2.052 -1.174
H -1.301 -0.656 -0.969

Frequencies (harmonic, cm-1): 44, 73, 109, 122, 141, 171, 208, 261, 321, 397, 464, 486, 511, 557, 652, 655, 796, 864, 884, 895, 964, 1009, 1018, 1048, 1096, 1102, 1108, 1177, 1217, 1241, 1260, 1282, 1354, 1392, 1400, 1420, 1432, 1435, 1459, 1489, 1511, 1519, 1733, 1761, 3032, 3050, 3058, 3090, 3091, 3101, 3117, 3121, 3155, 3795
Zero-point energy: 428.6 kJ/mol
Entropy at 298.15 K (vibrations below 60 cm^-1 counted as 60): 425.0 J/(mol K)
Rotational constants (GHz): 1.631, 1.159, 0.822